**Proton affinities of FC(F)(F)c1cnc(Cl)cn1 (computed, gas phase, 298.15 K, ±0.5 kcal/mol)**

ion formed                atom  proton affinity (kcal/mol)
FC(F)(F)c1c[nH+]c(Cl)cn1  N     195.7
FC(F)(F)c1cnc(Cl)c[nH+]1  N     195.3